Calculated conformers of CC(C)(C)CC(=O)O/N=C\S(C)(=O)=O (gas phase, atoms numbered as in the SMILES, hydrogens last, from a machine-learned potential, ±0.004 eV):

conformer,shape,energy above the lowest (eV)
1,C1-C2-C5-C6 53°; C2-C5-C6-O7 79°; C5-C6-O8-N9 174°; C6-O8-N9-C10 -173°; N9-C10-S11-C12 -62°,0.000
2,C1-C2-C5-C6 -179°; C2-C5-C6-O7 -78°; C5-C6-O8-N9 178°; C6-O8-N9-C10 -178°; N9-C10-S11-C12 -63°,0.017
3,C1-C2-C5-C6 177°; C2-C5-C6-O7 10°; C5-C6-O8-N9 -180°; C6-O8-N9-C10 -173°; N9-C10-S11-C12 -61°,0.036